**Calculated isomers (isolated molecules, 298.15 K)**

C5H9ClO4S (±0.02 eV):

isomer: ΔH relative to the lowest isomer listed (eV)
CS(=O)(=O)CC[C@@H](Cl)C(=O)O: 0.000
C[S@@](=O)COC(=O)OCCCl: 1.041
CS(=O)(=O)CC(=O)[C@@H](O)CCl: 0.702
CC(=O)O[C@@H](Cl)CS(C)(=O)=O: 0.260

C13H19N3O2S2 (±0.013 eV):

c1nscc1O[C@@H]1S[C@@H]2OCN[C@H]2[C@@H]2CCCCN[C@@H]21: 0.219
c1nscc1O[C@@H]1S[C@H]2OCN[C@@H]2[C@@H]2CCCCN[C@H]21: 0.221
c1nscc1O[C@@H]1S[C@@H]2OCN[C@H]2[C@H]2CCCCN[C@H]21: 0.237
c1nscc1O[C@@H]1S[C@@H]2OCN[C@@H]2[C@H]2CCCCN[C@@H]21: 0.000

C9H10O4S (±0.03 eV):

O=C(O)CC(=O)C[C@@H](O)c1cccs1: 0.090
CS(=O)(=O)c1ccc(CC(=O)O)cc1: 0.000

C10H16F2O (±0.01 eV):

C=C[C@@H](O/C=C/C(F)F)C(C)(C)C: 0.000
C=C[C@@H](O/C=C\C(F)F)C(C)(C)C: 0.032

C5H10N2O (±0.016 eV):

CCC[C@@](N)(O)C#N: 0.298
C[C@@](O)(C#N)CCN: 0.250
CN(C)[C@@](C)(O)C#N: 0.820
CC[C@@](N)(O)CC#N: 0.000

C8H12ClNOS (±0.01 eV):

C=C[C@@]1(/C=N\O)CCSC[C@@H]1Cl: 0.119
C=C[C@@]1(/C=N/O)CCSC[C@@H]1Cl: 0.000
C=C[C@@]1(/C=N/O)CCSC[C@H]1Cl: 0.065
C=C[C@@]1(/C=N\O)CCSC[C@H]1Cl: 0.162

C16H18F2N2O2 (±0.014 eV):

C#Cc1c(NC(=O)[C@@H]2CCC[C@@H]2C(F)F)ccnc1OCC: 0.047
C#Cc1c(NC(=O)[C@@H]2CCC[C@H]2C(F)F)ccnc1OCC: 0.000

C9H16O3 (±0.01 eV):

CC(C)(C)CC(=O)[C@@H](O)[C@@H]1CO1: 0.000
CC(C)(C)CC(=O)[C@@H](O)[C@H]1CO1: 0.029